**Calculated geometry (isolated molecules, Å, at the energy minimum)**

38
C10H18N6O2S2
N -0.1023 -0.2319 -0.9362
H -3.3285 -2.2715 -1.7848
S -1.1929 0.2646 1.5106
N 4.6530 -0.1955 3.8421
H 5.2122 -0.4142 3.0277
H -2.1949 -2.7909 -3.0370
C 0.7356 -2.2392 1.3461
H 4.2038 -1.0643 4.1175
C 0.4477 0.0744 2.0448
S 0.9673 2.5734 3.2240
H -1.4955 -1.6818 -0.4347
H -4.4029 -2.1980 -4.0308
H -1.2079 3.0739 1.0683
H 1.1893 -0.6469 -2.4921
O -1.8874 -0.8904 -2.3007
N 0.3799 -3.2368 0.8754
H 1.7443 3.2032 2.3310
H -4.2762 -0.5700 -3.3542
H -1.8350 0.9687 -0.6554
C -0.8460 3.1201 0.0411
N 2.4339 -1.0177 2.4154
H 0.1512 0.7509 -2.8212
C -3.7060 -1.4175 -3.7296
H -3.1448 -1.0960 -4.6048
H 3.4927 1.4389 4.1152
H -1.6889 3.2239 -0.6455
C 2.5097 0.2169 2.8733
C 1.3012 0.9505 2.6721
C -0.8270 0.8033 -0.2496
H 1.5059 0.8908 -1.6816
O -0.0855 1.9652 -0.2787
H -0.1780 3.9679 -0.0727
C 0.7272 0.2336 -2.0503
C -2.7697 -1.9347 -2.6657
N 3.6580 0.7189 3.4298
H -0.3404 -2.1278 -1.7047
N 1.1557 -1.0981 1.9092
C -0.9586 -1.3158 -1.3133

Structure: CCOCN(C)[C@H](OC)Sc1c(S)c(NN)nn1C#N

44
C18H20N4OS
C 4.3812 -2.3268 2.1141
H 0.8318 1.5169 -1.4040
H 2.8041 -5.8904 2.6324
N -4.6055 3.0581 0.3741
H -4.4196 3.6744 -2.6929
C 1.9844 -0.3752 -0.0012
H -2.7623 0.7641 -3.1769
C 2.5438 -1.4236 0.8585
O 5.1354 -4.2895 3.9893
C -1.8507 2.1492 -1.8045
H 0.1155 -1.2654 -0.2774
C 4.1304 -4.4728 3.3291
C -4.2298 3.3444 -1.6854
H -1.1337 2.9790 -1.8806
H -0.5598 0.9432 1.1773
H -2.4756 2.3716 2.0963
H 4.4708 -0.4821 1.0161
C -0.7941 1.2450 -3.9054
H 3.8803 -6.3996 3.8686
H 2.6356 0.4625 -0.2254
C -1.1458 1.6210 0.5569
H -2.5899 2.4006 -3.8058
H 5.3929 -2.2946 2.4924
H -2.9572 0.8227 1.4202
H -0.1396 2.1146 -3.9934
C 3.8660 -1.3300 1.3059
H -5.1217 3.1173 1.2315
C -3.1116 2.6518 -1.1687
H -0.9735 0.8604 -4.9086
H -1.8696 0.2060 -0.8934
S 0.0890 -0.0751 -3.0444
H -0.6243 2.5830 0.5494
C 2.2577 -3.4024 1.9726
C -1.2218 1.0916 -0.8815
C -2.0924 1.6258 -3.2173
C 0.7456 -0.4110 -0.5015
C 3.5678 -3.4037 2.4521
N -5.1364 3.5896 -0.7450
C 0.1621 0.6518 -1.3731
C -3.3976 2.4876 0.1670
N 1.7474 -2.4486 1.2003
N 3.4394 -5.6484 3.3688
C -2.5374 1.8002 1.1685
H 1.5686 -4.1932 2.2448

Structure: NC(=O)c1ccc(/C=C/[C@H]2SCC[C@H]3c4cn[nH]c4CC[C@H]23)nc1